# Conformers of C=C(C)/C=C/C=N/O, calculated (isolated molecules, atoms numbered as in the SMILES, hydrogens last, machine-learned potential, ±0.1 kcal/mol)

conformer: shape | ΔE (kcal/mol)
1: C1-C2-C4-C5 180°; C4-C5-C6-N7 180°; C6-N7-O8-H17 -180° | 0.00
2: C1-C2-C4-C5 180°; C4-C5-C6-N7 -1°; C6-N7-O8-H17 180° | 3.21
3: C1-C2-C4-C5 33°; C4-C5-C6-N7 179°; C6-N7-O8-H17 -180° | 3.22
4: C1-C2-C4-C5 34°; C4-C5-C6-N7 17°; C6-N7-O8-H17 -177° | 6.37